**Geometry, computed (isolated molecules, Å, at the energy minimum)**

**NC(=O)[SiH2]OCc1ccc(N)cc1, C8H12N2O2Si**

Rotational constants (GHz): 1.095, 0.497, 0.399

25
C8H12N2O2Si
C 0.817 0.404 1.827
H 1.369 -2.498 3.223
C -1.155 0.354 0.419
C -1.258 -1.017 0.660
H -0.427 -2.740 1.632
H -0.196 2.705 -2.200
H 2.226 -1.111 -1.542
O 2.117 0.871 -3.062
Si -0.456 1.327 -2.662
C -2.094 1.029 -0.535
N 1.681 -1.639 2.804
N 1.305 -0.724 -1.670
H -0.007 2.114 0.844
C 0.718 -0.969 2.054
H 1.629 0.963 2.275
H -0.744 1.274 -4.100
C -0.108 1.051 1.018
H 0.575 -0.992 -1.033
C 1.183 0.392 -2.425
H -3.116 0.687 -0.380
H 2.182 -1.063 3.459
H -2.067 2.111 -0.382
H -2.064 -1.578 0.205
O -1.774 0.724 -1.892
C -0.335 -1.675 1.460

**CC/C(=N\CC(N)=O)OC, C6H12N2O2**

Rotational constants (GHz): 1.933, 0.772, 0.585

22
C6H12N2O2
H -1.465 -3.416 -0.216
O -0.969 3.698 -0.401
H 0.603 1.776 0.419
O 0.030 -2.077 -0.196
H 1.910 -1.540 1.891
N -0.479 0.130 -0.391
H 3.324 -0.546 1.532
C -1.183 2.500 -0.424
H 1.784 0.219 1.920
H 2.356 -1.480 -0.570
C -0.030 1.510 -0.430
N -2.413 1.947 -0.455
C 2.246 -0.624 1.408
H -1.896 -1.856 0.540
H -2.492 0.947 -0.453
H 0.542 1.720 -1.337
H -3.215 2.547 -0.450
C -1.367 -2.338 -0.280
H -1.768 -1.973 -1.223
H 2.213 0.275 -0.560
C 1.875 -0.638 -0.075
C 0.393 -0.781 -0.250

**CC(=O)Nc1nccc2c1cc(NO)c1ccccc12, C15H13N3O2**

Rotational constants (GHz): 0.540, 0.274, 0.190

33
C15H13N3O2
O -3.005 1.520 -1.282
H -1.182 0.104 -1.615
H -2.785 2.276 -1.833
C -0.775 0.161 -0.622
C -1.337 0.996 0.286
C 2.313 -2.431 0.419
C -1.347 2.024 2.551
C 0.452 -0.966 -4.858
C 0.589 -0.548 -3.414
C -0.865 2.090 3.840
H 2.263 -1.625 2.377
H -0.312 -1.731 -4.982
C 0.955 -1.542 -1.179
N 0.544 -1.608 -2.529
O 0.722 0.605 -3.069
C 0.251 0.263 2.020
H -1.283 2.803 4.536
C -0.813 1.104 1.626
H 3.071 -3.166 0.652
H 0.738 -2.511 -2.933
C 0.174 1.242 4.241
H 0.204 -0.093 -5.452
H -2.124 2.707 2.240
C 0.723 0.353 3.344
N -2.413 1.856 -0.037
N 1.882 -2.419 -0.857
C 0.835 -0.651 1.057
H 0.554 1.291 5.252
C 1.852 -1.568 1.382
H 1.536 -0.280 3.667
C 0.342 -0.651 -0.262
H 1.402 -1.370 -5.206
H -3.160 1.762 0.640

**C=C[C@H](S)S/C=C/CCO, C7H12OS2**

Rotational constants (GHz): 1.619, 0.437, 0.423

22
C7H12OS2
O 0.505 -1.334 3.126
S -0.998 1.849 0.029
H 1.575 -1.632 0.704
C 1.833 -1.032 2.743
H -1.240 -0.709 -3.268
H -2.140 2.469 -1.898
H 1.587 1.423 1.144
C -2.091 -0.695 -2.601
H 3.005 -0.632 0.995
C -1.511 1.597 -1.704
C 1.178 0.459 0.858
H 2.216 -0.174 3.305
S -0.143 1.757 -2.879
H -0.454 -0.528 -0.051
C 1.950 -0.763 1.244
H 0.678 0.904 -2.252
H -3.208 0.345 -1.166
H -0.058 -0.621 2.814
H 2.428 -1.902 3.012
C -0.019 0.416 0.262
H -2.750 -1.550 -2.597
C -2.343 0.353 -1.820

**C=C/C=C(\OC)C(=O)c1ccc([N+](=O)[O-])cc1, C12H11NO4**

Rotational constants (GHz): 0.864, 0.228, 0.195

28
C12H11NO4
C 1.340 1.776 1.398
C -0.084 -3.997 1.347
H -0.364 0.480 1.433
H 0.484 -1.586 0.330
O 4.064 3.834 0.446
C -3.571 -0.657 -1.203
H 1.414 1.889 2.468
H -1.912 -3.563 0.395
C 0.284 0.877 -0.579
H 1.107 1.488 -2.456
H -3.494 -0.164 -2.167
H -4.495 -1.222 -1.137
H 0.924 -3.677 1.574
C -0.795 0.100 -1.269
H 2.912 2.875 -1.407
O -2.523 -1.615 -1.034
C 2.190 2.342 -0.810
C -1.310 -1.151 -0.652
H -3.545 0.086 -0.406
N 3.297 3.246 1.192
C 1.194 1.567 -1.382
C 2.243 2.427 0.574
C -0.517 -1.933 0.115
C 0.356 0.992 0.810
O 3.340 3.284 2.412
O -1.229 0.489 -2.339
H -0.398 -4.959 1.724
C -0.909 -3.229 0.622

**C[C@H](c1c[nH]cn1)C(F)F, C6H8F2N2**

Rotational constants (GHz): 2.803, 0.839, 0.768

18
C6H8F2N2
C -1.986 0.380 -0.091
H 3.362 1.054 -0.558
H -0.015 -1.859 1.644
C -0.867 -0.625 0.097
C -0.769 -1.080 1.545
N 0.515 0.337 -1.747
H -2.038 0.771 -1.104
C 0.407 -0.045 -0.425
H 1.880 0.060 1.255
H -1.721 -1.479 1.886
H -1.137 -1.473 -0.538
C 1.577 0.209 0.235
C 1.730 0.811 -1.876
H 2.161 1.200 -2.781
F -3.183 -0.197 0.210
H -0.496 -0.250 2.194
F -1.835 1.431 0.761
N 2.416 0.755 -0.707